**Calculated vibrations (isolated molecules, harmonic)**

**CC(=O)[C@H](c1nnc(Br)o1)N(/C=N/O)c1nsc(Br)c1C, C10H9Br2N5O3S**

Frequencies (harmonic, cm-1): 13, 18, 36, 46, 60, 68, 82, 95, 117, 125, 136, 147, 156, 171, 191, 212, 251, 262, 278, 303, 306, 315, 326, 347, 364, 383, 396, 430, 475, 496, 529, 571, 587, 653, 677, 694, 727, 755, 796, 850, 858, 910, 954, 972, 985, 991, 998, 1002, 1030, 1045, 1050, 1062, 1092, 1187, 1207, 1237, 1284, 1312, 1315, 1358, 1374, 1396, 1404, 1423, 1455, 1474, 1486, 1492, 1495, 1506, 1531, 1584, 1621, 1704, 1789, 3041, 3049, 3076, 3110, 3128, 3135, 3167, 3173, 3851
Zero-point energy: 124.0 kcal/mol
Entropy at 298.15 K (vibrations below 60 cm^-1 counted as 60): 656.8 J/(mol K)
Rotational constants (GHz): 0.180, 0.160, 0.104

**O=[N+]([O-])CO[N+](=O)[O-], CH2N2O5**

Frequencies (harmonic, cm-1): 50, 79, 113, 321, 365, 435, 549, 607, 647, 737, 769, 836, 919, 1078, 1139, 1291, 1317, 1380, 1410, 1463, 1646, 1760, 3126, 3203
Zero-point energy: 36.1 kcal/mol
Entropy at 298.15 K (vibrations below 60 cm^-1 counted as 60): 357.8 J/(mol K)
Rotational constants (GHz): 5.124, 1.372, 1.337

**CC(=O)N[C@H]1CCc2ccncc2[C@H]1OC(F)(F)F, C12H13F3N2O2**

Frequencies (harmonic, cm-1): 39, 43, 52, 59, 65, 76, 94, 137, 170, 181, 221, 244, 279, 300, 304, 389, 417, 438, 448, 460, 475, 500, 543, 575, 591, 619, 630, 649, 650, 704, 710, 753, 775, 840, 860, 888, 902, 939, 959, 969, 1002, 1008, 1010, 1037, 1061, 1076, 1082, 1134, 1154, 1175, 1188, 1204, 1225, 1229, 1260, 1270, 1278, 1282, 1291, 1313, 1335, 1354, 1382, 1385, 1402, 1412, 1417, 1455, 1479, 1481, 1495, 1507, 1530, 1542, 1616, 1645, 1748, 3029, 3046, 3058, 3068, 3085, 3103, 3107, 3138, 3158, 3172, 3174, 3190, 3637
Zero-point energy: 154.9 kcal/mol
Entropy at 298.15 K (vibrations below 60 cm^-1 counted as 60): 559.0 J/(mol K)
Rotational constants (GHz): 0.549, 0.300, 0.236

**CC(=O)N[C@H]1CCc2ccncc2[C@@H]1OC(F)(F)F, C12H13F3N2O2**

Frequencies (harmonic, cm-1): 33, 42, 46, 61, 75, 83, 97, 138, 164, 204, 223, 252, 257, 279, 336, 382, 408, 424, 441, 460, 477, 499, 510, 532, 591, 625, 629, 653, 659, 677, 709, 740, 797, 828, 862, 879, 902, 931, 954, 980, 1000, 1012, 1034, 1061, 1067, 1083, 1096, 1142, 1152, 1161, 1192, 1206, 1216, 1229, 1260, 1266, 1280, 1286, 1306, 1326, 1328, 1353, 1376, 1386, 1406, 1411, 1425, 1455, 1480, 1481, 1496, 1500, 1530, 1551, 1612, 1644, 1746, 3027, 3034, 3038, 3052, 3058, 3089, 3126, 3140, 3153, 3174, 3192, 3202, 3660
Zero-point energy: 154.9 kcal/mol
Entropy at 298.15 K (vibrations below 60 cm^-1 counted as 60): 558.2 J/(mol K)
Rotational constants (GHz): 0.474, 0.315, 0.202

**CC[C@H]1C[C@H]2[C@H](B(O)O)CCCC[C@]2(N)S1, C11H22BNO2S**

Frequencies (harmonic, cm-1): 28, 49, 67, 83, 113, 140, 144, 164, 201, 214, 231, 251, 263, 289, 302, 327, 361, 379, 404, 423, 438, 468, 492, 502, 526, 553, 590, 605, 678, 711, 716, 752, 792, 823, 834, 866, 888, 912, 918, 944, 969, 984, 994, 1021, 1036, 1039, 1041, 1061, 1074, 1101, 1110, 1124, 1137, 1146, 1173, 1198, 1212, 1244, 1249, 1251, 1261, 1271, 1296, 1315, 1316, 1330, 1359, 1362, 1370, 1374, 1376, 1386, 1391, 1396, 1407, 1415, 1430, 1480, 1485, 1492, 1494, 1497, 1508, 1510, 1514, 1639, 3012, 3015, 3023, 3027, 3029, 3032, 3033, 3035, 3037, 3039, 3064, 3072, 3077, 3078, 3082, 3091, 3112, 3119, 3486, 3584, 3849, 3872
Zero-point energy: 210.2 kcal/mol
Entropy at 298.15 K (vibrations below 60 cm^-1 counted as 60): 544.6 J/(mol K)
Rotational constants (GHz): 0.555, 0.421, 0.280

**CC[C@H]1C[C@H]2[C@H](B(O)O)CCCC[C@@]2(N)S1, C11H22BNO2S**

Frequencies (harmonic, cm-1): 49, 62, 91, 108, 117, 133, 181, 194, 226, 237, 249, 273, 284, 300, 306, 328, 367, 380, 402, 412, 459, 483, 522, 525, 560, 573, 607, 651, 679, 692, 760, 795, 808, 821, 855, 893, 921, 933, 953, 973, 980, 984, 1023, 1032, 1042, 1049, 1062, 1081, 1090, 1112, 1125, 1133, 1139, 1172, 1182, 1191, 1209, 1236, 1256, 1258, 1269, 1285, 1304, 1325, 1326, 1340, 1347, 1368, 1376, 1381, 1391, 1399, 1401, 1404, 1419, 1423, 1438, 1480, 1484, 1488, 1495, 1507, 1508, 1511, 1516, 1655, 2982, 2994, 3021, 3024, 3027, 3028, 3033, 3035, 3041, 3054, 3064, 3069, 3082, 3084, 3089, 3104, 3110, 3118, 3376, 3479, 3560, 3853
Zero-point energy: 211.0 kcal/mol
Entropy at 298.15 K (vibrations below 60 cm^-1 counted as 60): 529.6 J/(mol K)
Rotational constants (GHz): 0.878, 0.297, 0.285